**Acidities of C=Cc1oc(S)cc1N(C)C (calculated, gas phase, 298.15 K, machine-learned potential, ±0.5 kcal/mol)**

ion formed: atom; deprotonation enthalpy (kcal/mol)
C=Cc1oc([S-])cc1N(C)C: S; 331.7